**Calculated geometry (isolated molecules, Å, at the energy minimum)**

12
C5H3N3O
H 0.3574 0.5132 -2.6984
C -0.1425 -0.1751 0.9902
C 0.7975 -0.9986 0.3119
C -0.8305 0.8396 0.2718
C 0.1962 0.3355 -1.6421
C 0.9485 -0.7228 -1.0106
N -0.6719 1.1124 -1.0553
O -1.4559 0.8536 2.2930
H 1.6368 -1.2892 -1.6202
N -1.6432 1.4703 1.0957
H 1.3433 -1.7785 0.8201
N -0.5358 -0.1604 2.2440

Structure: c1cnc2nonc2c1

13
C6H4N2S
N -1.4952 -1.4802 -1.2397
H 2.5050 1.0672 0.7438
C 0.3802 0.8887 0.7985
C -0.4310 -0.8344 -0.7480
N 0.8260 -1.1416 -1.1779
H 0.2179 1.6544 1.5438
C 1.6291 0.5659 0.3593
C -0.7084 0.1720 0.2365
H -2.6144 0.8934 1.1375
S -2.8248 -0.8868 -0.5257
C -2.0738 0.2492 0.4637
C 1.7935 -0.4541 -0.6284
H 2.7959 -0.6936 -0.9634

Structure: c1cnc2nscc2c1

13
C6H4N2O
H 0.5550 1.0140 1.9768
C -0.2050 -0.7401 -0.8188
C 0.4499 -1.8598 0.9676
N -0.5580 0.1698 -1.7082
N 0.2200 -2.7445 0.0396
C -0.1119 1.7625 0.0673
C -0.5019 1.4160 -1.2359
C 0.2003 -0.5353 0.4981
H 0.7838 -2.1999 1.9337
H -0.1012 2.8037 0.3521
O -0.1980 -2.0558 -1.1072
C 0.2510 0.7759 0.9679
H -0.7839 2.1936 -1.9331

Structure: c1cnc2oncc2c1

11
C4H2N4O
C -1.1317 0.5611 1.0056
C 0.7721 -0.5218 -0.4006
C -0.3138 -0.4649 1.5163
H -0.4707 -0.8255 2.5225
C -0.0374 0.4909 -0.9022
N 1.4562 -0.1655 -2.4084
N 0.6647 -1.0327 0.8141
N 1.6664 -0.8628 -1.4073
N -1.0159 1.0683 -0.2227
O 0.3212 0.7729 -2.1443
H -1.9111 0.9801 1.6270

Structure: c1cnc2onnc2n1

13
C6H4N2S
N -1.4217 0.0580 0.5043
C 1.9657 -0.8719 1.2611
H 0.2231 -1.0653 2.5251
H -1.4893 1.3292 -2.6123
N 0.2438 0.6530 -1.7293
S 2.3607 -0.3008 -0.3256
C 0.6527 -0.7630 1.5837
H 2.7539 -1.2654 1.8813
H -2.9411 0.8138 -0.6591
C -1.8817 0.5984 -0.6177
C -0.1041 -0.1907 0.5128
C -1.0652 0.8908 -1.7195
C 0.7031 0.1139 -0.6049

Structure: c1cnc2sccc2n1

13
C6H4N2S
H 1.4702 1.5863 1.9973
C -1.0663 -1.1889 -1.2026
N -0.3937 -0.2153 -1.8036
H -1.6463 -2.2391 0.5828
C 0.3127 0.5682 -0.9824
C -1.0676 -1.4192 0.1849
C 0.3895 0.4401 0.4150
H -1.6443 -1.8325 -1.8529
C -0.3328 -0.5984 1.0142
C 1.2397 1.4579 0.9486
N 1.7668 2.2820 0.0813
H -0.3135 -0.7496 2.0846
S 1.2856 1.9087 -1.4673

Structure: c1cnc2sncc2c1